Isomers (computed, gas phase, 298.15 K):

**C10H15NO2 (±0.6 kcal/mol)**

{"isomer": "CC(=O)C[C@@H]1C=CCC[C@H]1C(N)=O", "delta_h_relative_to_the_lowest_isomer_listed_kcal_per_mol": 0.0}
{"isomer": "CC(=O)C[C@@H]1CCC=C1NC(C)=O", "delta_h_relative_to_the_lowest_isomer_listed_kcal_per_mol": 3.4}
{"isomer": "CO[C@@](O)(CCN)c1ccccc1", "delta_h_relative_to_the_lowest_isomer_listed_kcal_per_mol": 13.5}
{"isomer": "CC[C@@](N)(O)c1ccc(OC)cc1", "delta_h_relative_to_the_lowest_isomer_listed_kcal_per_mol": 14.5}
{"isomer": "COCCc1cc(CN)ccc1O", "delta_h_relative_to_the_lowest_isomer_listed_kcal_per_mol": 20.5}
{"isomer": "COc1ccc(C[C@@H](N)CO)cc1", "delta_h_relative_to_the_lowest_isomer_listed_kcal_per_mol": 21.8}
{"isomer": "C[C@@H](CCC#N)OC(=O)CC1CC1", "delta_h_relative_to_the_lowest_isomer_listed_kcal_per_mol": 23.7}
{"isomer": "CNc1ccccc1[C@@H](CO)OC", "delta_h_relative_to_the_lowest_isomer_listed_kcal_per_mol": 27.8}
{"isomer": "CC(=O)NCC(=O)/C=C/CC1CC1", "delta_h_relative_to_the_lowest_isomer_listed_kcal_per_mol": 31.4}
{"isomer": "C=CO[C@@H](/C=C/C1CCC1)C(N)=O", "delta_h_relative_to_the_lowest_isomer_listed_kcal_per_mol": 50.3}
{"isomer": "C=C[C@@H](C[C@H](C=C)[C@H]1CO1)C(N)=O", "delta_h_relative_to_the_lowest_isomer_listed_kcal_per_mol": 50.9}
{"isomer": "C#CC[C@@H](C=C)OC(=O)CN(C)C", "delta_h_relative_to_the_lowest_isomer_listed_kcal_per_mol": 72.8}

**C18H30N4S2 (±0.3 kcal/mol)**

{"isomer": "N[C@@H](c1cccnn1)[C@H]1CCSCC[C@@H]1NC[C@H]1CCCSCC1", "delta_h_relative_to_the_lowest_isomer_listed_kcal_per_mol": 0.0}
{"isomer": "N[C@@H](c1cccnn1)[C@@H]1CCSCC[C@@H]1NC[C@@H]1CCCSCC1", "delta_h_relative_to_the_lowest_isomer_listed_kcal_per_mol": 0.2}
{"isomer": "N[C@@H](c1cccnn1)[C@@H]1CCSCC[C@@H]1NC[C@H]1CCCSCC1", "delta_h_relative_to_the_lowest_isomer_listed_kcal_per_mol": 1.3}
{"isomer": "N[C@@H](c1cccnn1)[C@H]1CCSCC[C@@H]1NC[C@@H]1CCCSCC1", "delta_h_relative_to_the_lowest_isomer_listed_kcal_per_mol": 1.6}

**C9H15NO4 (±0.2 kcal/mol)**

{"isomer": "CC[C@@H]1CN(C(C)=O)CO[C@H]1C(=O)O", "delta_h_relative_to_the_lowest_isomer_listed_kcal_per_mol": 0.0}
{"isomer": "CC[C@@H]1CN(C(C)=O)CO[C@@H]1C(=O)O", "delta_h_relative_to_the_lowest_isomer_listed_kcal_per_mol": 0.1}